Conformers, calculated (isolated molecules, atoms numbered as in the SMILES, hydrogens last, machine-learned potential, ±0.1 kcal/mol)

CC(C)[C@H]1C[C@H](Oc2[nH]ccc2N(C)C)CN[C@H](OC(F)F)O1

conformer	shape	ΔE (kcal/mol)
1	C1-C2-C4-C5 70°; C5-C6-O7-C8 -168°; C6-O7-C8-N9 -74°; C11-C12-N13-C14 -115°; N17-C18-O19-C20 66°	0.00
2	C1-C2-C4-C5 -61°; C5-C6-O7-C8 27°; C6-O7-C8-N9 74°; C11-C12-N13-C14 -10°; N17-C18-O19-C20 -38°	2.77
3	C1-C2-C4-C5 67°; C5-C6-O7-C8 70°; C6-O7-C8-N9 -121°; C11-C12-N13-C14 -118°; N17-C18-O19-C20 170°	3.82
4	C1-C2-C4-C5 175°; C5-C6-O7-C8 164°; C6-O7-C8-N9 128°; C11-C12-N13-C14 -53°; N17-C18-O19-C20 142°	7.27
5	C1-C2-C4-C5 -59°; C5-C6-O7-C8 -28°; C6-O7-C8-N9 126°; C11-C12-N13-C14 -29°; N17-C18-O19-C20 168°	7.39

CC(C)[C@H]1C[C@H](Oc2[nH]ccc2N(C)C)CN[C@@H](OC(F)F)O1

conformer	shape	ΔE (kcal/mol)
1	C1-C2-C4-C5 -176°; C5-C6-O7-C8 171°; C6-O7-C8-N9 -86°; C11-C12-N13-C14 4°; N17-C18-O19-C20 -134°	0.00
2	C1-C2-C4-C5 -54°; C5-C6-O7-C8 59°; C6-O7-C8-N9 -124°; C11-C12-N13-C14 9°; N17-C18-O19-C20 179°	1.38
3	C1-C2-C4-C5 -63°; C5-C6-O7-C8 81°; C6-O7-C8-N9 -126°; C11-C12-N13-C14 -116°; N17-C18-O19-C20 82°	2.70
4	C1-C2-C4-C5 178°; C5-C6-O7-C8 -39°; C6-O7-C8-N9 -89°; C11-C12-N13-C14 -124°; N17-C18-O19-C20 176°	4.43

CC(C)[C@H]1C[C@@H](Oc2[nH]ccc2N(C)C)CN[C@H](OC(F)F)O1

conformer	shape	ΔE (kcal/mol)
1	C1-C2-C4-C5 70°; C5-C6-O7-C8 -161°; C6-O7-C8-N9 -123°; C11-C12-N13-C14 9°; N17-C18-O19-C20 167°	0.00
2	C1-C2-C4-C5 -55°; C5-C6-O7-C8 -167°; C6-O7-C8-N9 -124°; C11-C12-N13-C14 -117°; N17-C18-O19-C20 173°	0.18
3	C1-C2-C4-C5 58°; C5-C6-O7-C8 -54°; C6-O7-C8-N9 143°; C11-C12-N13-C14 -27°; N17-C18-O19-C20 76°	1.68
4	C1-C2-C4-C5 72°; C5-C6-O7-C8 -60°; C6-O7-C8-N9 143°; C11-C12-N13-C14 -19°; N17-C18-O19-C20 167°	3.24
5	C1-C2-C4-C5 59°; C5-C6-O7-C8 50°; C6-O7-C8-N9 -101°; C11-C12-N13-C14 -117°; N17-C18-O19-C20 76°	3.59